# Binding of pairs of molecules (calculated, isolated molecules, best geometry found, against the relaxed molecules far apart, from a machine-learned potential, ±0.004 eV)

pair: binding energy (eV); closest contact
FC[C@@H](F)Cl with C (methane): 0.065; H···H 2.54 Å
C[S@@](=O)[C@@H]1CS1 with c1ccccc1 (benzene): 0.237; O···H 2.59 Å
O=C1CCN1 with Nc1ccccc1 (aniline): 0.402; O···H 2.15 Å
CC=O (acetaldehyde) with CC(=O)O (acetic acid): 0.434; O···H 1.76 Å

13
FC[C@@H](F)Cl and C, binding energy 0.065 eV
F -0.2391 2.0173 0.5556
C -0.8626 0.8823 1.0291
C 0.1936 -0.0941 1.4757
F 0.8526 0.3977 2.5577
Cl -0.6007 -1.6143 1.9167
H -1.4565 0.4474 0.2287
H -1.4943 1.1504 1.8739
H 0.9186 -0.3086 0.6969
C 0.5370 -0.5741 -2.0647
H 1.4385 -1.0455 -1.6822
H 0.5336 -0.6371 -3.1488
H -0.3350 -1.0922 -1.6731
H 0.5144 0.4707 -1.7656

24
C[S@@](=O)[C@@H]1CS1 and c1ccccc1, binding energy 0.237 eV
C 3.0729 -0.5729 2.4154
S 2.5345 -0.5998 0.7032
O 1.8434 -1.8980 0.5105
C 1.2629 0.6486 0.8892
C 0.9182 1.4100 -0.3282
S 1.8561 2.3460 0.9139
H 3.8340 -1.3426 2.5123
H 2.2198 -0.8090 3.0489
H 3.4878 0.4042 2.6520
H 0.4752 0.3736 1.5818
H 1.4697 1.1817 -1.2302
H -0.1148 1.6980 -0.4615
C -2.2099 -0.4745 0.2351
C -2.8638 0.5416 -0.4569
C -2.5635 0.7756 -1.7956
C -1.6077 -0.0054 -2.4396
C -0.9492 -1.0146 -1.7438
C -1.2501 -1.2517 -0.4059
H -2.4480 -0.6580 1.2740
H -3.6077 1.1457 0.0435
H -3.0743 1.5611 -2.3349
H -1.3764 0.1745 -3.4803
H -0.1961 -1.6147 -2.2351
H -0.7132 -2.0196 0.1322

24
O=C1CCN1 and Nc1ccccc1, binding energy 0.402 eV
O 1.7456 0.7749 -1.9301
C 2.1560 1.0627 -0.8279
C 3.5218 1.0741 -0.1301
C 2.7371 1.5375 1.1231
N 1.5300 1.4983 0.2966
H 4.2213 1.7969 -0.5396
H 3.9882 0.0962 -0.0577
H 2.7291 0.8251 1.9449
H 2.9880 2.5311 1.4872
H 0.5431 1.6404 0.4636
N -1.1293 1.1160 -0.9700
C -1.5808 -0.1119 -0.4645
C -2.8356 -0.2123 0.1397
C -3.2520 -1.4132 0.6987
C -2.4240 -2.5308 0.6723
C -1.1742 -2.4312 0.0702
C -0.7510 -1.2353 -0.4965
H -0.3734 1.0232 -1.6396
H -1.8691 1.6993 -1.3263
H -3.4826 0.6553 0.1709
H -4.2292 -1.4737 1.1572
H -2.7503 -3.4643 1.1068
H -0.5230 -3.2936 0.0313
H 0.2146 -1.1648 -0.9802